## Computed electron affinities of radicals (isolated molecules, 298.15 K, machine-learned potential, ±0.4 kcal/mol)

| radical | anion | electron affinity (kcal/mol) |
| --- | --- | --- |
| [C]#CCCBr | [C-]#CCCBr | 75.1 |